Electron affinities of radicals, calculated (isolated molecules, 298.15 K, machine-learned potential, ±0.5 kcal/mol)

radical: anion | electron affinity (kcal/mol)
CC(C)(C)[CH]C(=O)N=[N+]=[N-]: CC(C)(C)[CH-]C(=O)N=[N+]=[N-] | 52.8
[CH2]C(=O)Nc1csc([N+](=O)[O-])n1: [CH2-]C(=O)Nc1csc([N+](=O)[O-])n1 | 55.1
[S]C1COC2OCCC12: [S-]C1COC2OCCC12 | 59.1
CC(C)C[N]C(=O)OCBr: CC(C)C[N-]C(=O)OCBr | 73.8
O=C([CH]C(F)(F)F)C=CC[N+](=O)[O-]: O=C(C=CC[N+](=O)[O-])[CH-]C(F)(F)F | 77.2
CC(=O)[N]c1csc([N+](=O)[O-])n1: CC(=O)[N-]c1csc([N+](=O)[O-])n1 | 79.1
[O]C(=O)c1ccc2nc([N+](=O)[O-])[nH]c2c1: O=C([O-])c1ccc2nc([N+](=O)[O-])[nH]c2c1 | 93.4
O=C(O)c1ccc2c(c1)[N]C([N+](=O)[O-])=N2: O=C(O)c1ccc2nc([N+](=O)[O-])[n-]c2c1 | 100.8